Bonds broken and formed (computed, isolated molecules, 298.15 K, bond dissociation enthalpies in kJ/mol, ±2 kJ/mol)

CC#CC(Cc1ccccc1)c1ccccc1 + hydrogen chloride, Cl -> CC#CC(Cl)c1ccccc1 + toluene, Cc1ccccc1: ΔH 42 kJ/mol
  broken: C-C in CC#CC(Cc1ccccc1)c1ccccc1 239, Cl-H in hydrogen chloride, Cl 431
  formed: C-Cl in CC#CC(Cl)c1ccccc1 253, C-H in toluene, Cc1ccccc1 375

C#Cc1ccc(N)nn1 + hydrogen, [H][H] -> ammonia, N + C#Cc1cccnn1: ΔH -23 kJ/mol
  broken: N-C in C#Cc1ccc(N)nn1 448, H-H in hydrogen, [H][H] 435
  formed: N-H in ammonia, N 449, C-H in C#Cc1cccnn1 457